Distorted molecules: calculated positions (Å) and forces (eV/Å, ±0.009); atoms in the order of the SMILES, hydrogens last

**OCC[C@@H]1C=CCC[C@H]1C(F)F**

Energy above the relaxed shape: 6.08 eV

{"atoms": ["O", "C", "C", "C", "C", "C", "C", "C", "C", "C", "F", "F", "H", "H", "H", "H", "H", "H", "H", "H", "H", "H", "H", "H", "H", "H"],
 "positions": [[-0.35, -3.4, -0.83], [-0.05, -2.81, 0.43], [-0.53, -1.48, 0.78], [-0.26, -0.57, -0.35], [1.24, -0.33, -0.66], [1.79, 0.65, -0.44], [1.43, 1.91, 0.42], [0.05, 1.62, 1.09], [-0.93, 0.91, 0.15], [-1.26, 1.62, -1.14], [-1.7, 2.91, -0.79], [-2.02, 1.11, -1.77], [-1.26, -3.53, -0.73], [1.04, -2.92, 0.37], [-0.3, -3.52, 1.08], [-1.63, -1.58, 0.78], [-0.23, -1.05, 1.63], [-0.77, -0.9, -1.18], [1.58, -1.13, -1.13], [2.98, 0.72, -0.8], [2.12, 2.3, 1.19], [1.41, 2.79, -0.31], [-0.44, 2.6, 1.38], [0.15, 0.98, 1.99], [-1.87, 0.96, 0.6], [-0.31, 1.87, -1.9]],
 "forces": [[-0.01, 1.21, -0.31], [4.07, -0.57, -1.52], [-2.73, -1.42, -4.31], [0.09, 4.5, 2.79], [-12.27, -12.45, -1.59], [13.85, 16.69, 4.07], [-1.4, -0.19, -1.3], [-0.23, 1.32, -0.45], [3.01, -1.11, -2.05], [15.57, 9.6, 7.23], [-0.42, 0.36, 0.14], [-13.63, -8.75, -10.0], [-1.81, -0.64, -0.74], [0.22, 0.79, 0.57], [-1.26, -2.61, 3.21], [-0.06, 0.16, 0.53], [1.48, 0.96, 3.7], [-0.83, -0.59, -1.97], [1.9, -2.93, -2.1], [-3.01, -0.14, 0.81], [0.19, -1.09, -0.46], [-0.49, -0.98, 0.79], [0.58, -1.03, 0.03], [0.19, 0.56, -0.42], [-1.57, -1.17, 1.05], [-1.42, -0.49, 2.29]]}

**CS[C@@H](F)CC1CC1**

Energy above the relaxed shape: 0.89 eV

{"atoms": ["C", "S", "C", "F", "C", "C", "C", "C", "H", "H", "H", "H", "H", "H", "H", "H", "H", "H", "H"],
 "positions": [[2.24, -0.09, -2.8], [1.57, 1.1, -1.67], [0.84, -0.01, -0.45], [1.77, -0.7, 0.1], [-0.03, 0.77, 0.51], [-0.71, -0.08, 1.47], [-1.98, 0.34, 2.1], [-1.99, -0.74, 1.08], [2.8, 0.46, -3.61], [2.97, -0.75, -2.27], [1.46, -0.72, -3.18], [0.26, -0.73, -1.0], [-0.72, 1.48, 0.06], [0.68, 1.44, 1.03], [-0.06, -0.69, 2.07], [-2.33, 1.41, 1.89], [-2.17, 0.12, 3.12], [-2.21, -1.64, 1.39], [-2.47, -0.39, 0.1]],
 "forces": [[1.71, -0.17, -0.01], [-0.24, 0.92, 0.14], [-2.88, 1.96, -2.88], [3.14, -2.05, 2.78], [2.11, 1.5, 0.33], [-0.26, -1.48, 0.81], [-0.56, 2.55, 0.18], [-0.41, 5.28, -3.31], [-0.79, -0.64, 0.81], [-0.38, 0.52, -0.4], [-0.42, -0.23, -0.58], [-0.79, -0.21, -0.49], [-0.27, -0.16, -0.73], [-0.31, -0.25, -0.01], [0.06, -0.03, 0.1], [0.34, -1.69, -0.18], [0.05, -0.47, 0.71], [-0.97, -4.41, 1.33], [0.9, -0.94, 1.4]]}

**CN(C)CC(=O)c1ccc(Cl)cc1**

Energy above the relaxed shape: 7.31 eV

{"atoms": ["C", "N", "C", "C", "C", "O", "C", "C", "C", "C", "Cl", "C", "C", "H", "H", "H", "H", "H", "H", "H", "H", "H", "H", "H", "H"],
 "positions": [[-1.86, 0.52, 1.5], [-0.63, 1.03, 1.42], [-0.47, 2.17, 2.22], [-0.7, 1.74, -0.04], [-0.63, 0.46, -1.08], [-1.75, 0.65, -1.85], [0.16, -0.57, -1.03], [1.29, -0.6, -0.34], [2.36, -1.49, -0.43], [2.14, -2.58, -1.57], [3.42, -3.69, -1.57], [0.99, -2.56, -2.3], [0.14, -1.63, -2.17], [-2.9, 1.26, 1.62], [-1.93, 0.07, 2.53], [-2.17, -0.33, 0.95], [-1.23, 2.92, 2.23], [0.51, 2.57, 2.18], [-0.55, 1.78, 3.28], [-1.45, 2.3, -0.22], [0.48, 2.14, -0.18], [1.66, 0.26, 0.42], [3.11, -1.56, 0.27], [0.9, -3.21, -2.97], [-0.71, -1.62, -2.74]],
 "forces": [[-6.79, -1.11, 4.93], [1.73, 3.79, -5.69], [0.52, -0.89, 4.45], [12.42, -8.46, 0.92], [-11.99, 9.83, -1.28], [5.05, -2.04, 2.06], [3.43, -7.6, -5.09], [5.21, 2.68, 4.74], [-3.99, -3.56, -5.57], [2.21, 3.92, 5.94], [0.1, -0.84, -0.75], [5.28, 0.23, 3.56], [-4.24, 6.89, 4.75], [2.82, -1.28, -0.93], [-0.02, 0.22, -0.25], [0.29, -0.35, -1.49], [-0.71, 0.7, -0.82], [0.51, 0.41, -0.48], [0.17, 0.39, -0.52], [-5.47, 4.15, -1.19], [-3.5, 0.01, 0.48], [-1.83, -1.77, -1.59], [1.68, -0.04, 0.91], [-0.9, -5.49, -5.67], [-2.0, 0.21, -1.44]]}